Deprotonation enthalpies (computed, isolated molecules, 298.15 K, machine-learned potential, ±0.5 kcal/mol)

**C#CCC1=NOCC1**

ion formed: atom; deprotonation enthalpy (kcal/mol)
[C-]#CCC1=NOCC1: C; 371.4

**CC(=O)C1=NOCC1**

[CH2-]C(=O)C1=NOCC1: C; 359.3